**Tautomeric equilibria (calculated, gas phase, 298.15 K, machine-learned potential, ±0.4 kcal/mol)**

tautomer A	tautomer B	ΔH (A to B) (kcal/mol)	ΔG (A to B) (kcal/mol)	B at equilibrium (%)
ON=CNc1cocn1	ONC=Nc1cocn1	6.0	6.7	<1
ON=CNc1cocn1	O=NCNc1cocn1	23.2	23.1	<1
CC1CCC(C(N)=O)C1	CC1CCC(=C(N)O)C1	21.8	22.1	<1
CC1CCC(C(N)=O)C1	CC1CCC(C(=N)O)C1	11.6	12.4	<1
S=CCBr	SC=CBr	-2.1	-1.8	96
CC(=O)C1CCCC1=O	CC(=O)C1=C(O)CCC1	-0.5	-0.2	58
CC(=O)C1CCCC1=O	C=C(O)C1CCCC1=O	10.9	11.7	<1
CC(=O)C1CCCC1=O	CC(O)=C1CCC=C1O	17.0	16.7	<1
CC(=O)C1CCCC1=O	C=C(O)C1=C(O)CCC1	15.9	16.4	<1
CC(N)CCC(N)=O	CC(N)CCC(=N)O	12.5	12.7	<1
CC(N)CCC(N)=O	CC(N)CC=C(N)O	19.2	19.7	<1
CCC(N)C(=O)NC	CCC(N)=C(O)NC	26.3	26.3	<1
CCC(N)C(=O)NC	CCC(N)C(O)=NC	13.2	13.5	<1
CCC(N)C(=O)NC	CCC(=N)C(O)NC	21.1	21.5	<1
CCC(N)C(=O)NC	CC=C(N)C(O)NC	24.4	24.7	<1
CSCC(=O)N(C)CN	CSC=C(O)N(C)CN	18.8	18.8	<1
CC(=O)Cc1cccs1	CC(O)=Cc1cccs1	5.6	6.3	<1
CC(=O)Cc1cccs1	C=C(O)Cc1cccs1	11.2	11.9	<1